Molecules heated until they break, 1.5 ps at each temperature, calculated

SMILES,first breaks at (K),bonds broken,pieces
C1CC(C23CC4CC(CC(C4)C2)C3)CC(C23CC4CC(CC(C4)C2)C3)C1,4000,10 C–C and 2 C–H,"2 C8H12, C7H10, C3H5 and H"
FC(F)(F)CBC1COCCOC(BCC(F)(F)F)CO1,3200,"B–C, C–C, C–F and C–O","C7H12B2F4O2, C2H2F2 and CH2O"
CC(C)(C)Sc1csc(C23CC(c4ccc(Nc5ccccc5)cc4)(C2)C3)c1N[N+](=O)[O-],3200,"2 C–C, C–H, C–S and N–N","C21H19N2S2, C4H8 and NO2"
PNNc1ccc(B2NBNBN2c2ccc(NNP)cc2)cc1,3200,2 N–N,C12H14B3N5 and 2 PH3N
[N-]=[N+]=NC12c3ccccc3C(N=[N+]=[N-])(c3ccccc31)c1ccccc12,2500,"C–C, C–N and N=N","C20H12N, N3 and N2"
Nc1ccc2ccc3c(C(=O)PCl)ccc4ccc1c2c43,3200,C–C and C–P,"C16H10N, PHCl and CO"
Bc1c(B)c(B)c(B)c(B)c1B,2500,B–C and B–H,C6H9B5 and BH3
FC(F)(OOC1CC1)[SiH2]C12CC([SiH2]C(F)(F)OOC3CC3)(C1)C2,1800,"3 C–C, C–Si and 2 O–O","C6H8F2OSi, 2 C3H5O and CH2F2OSi"
c1ccc(OON=NC23CC(N=NOOc4ccccc4)(C2)C3)cc1,1800,2 C–N and 2 N–O,"2 C6H5O2, C5H6 and 2 N2"
O=[N+]([O-])OOC1C(OO[N+](=O)[O-])C(OO[N+](=O)[O-])C1OO[N+](=O)[O-],1800,"C–C, N–O and 2 O–O","C4H4NO8, 2 NO3 and NO2"
C=CC([SiH2]/N=N/C(=O)S)(c1ccc(-c2ccc(C3CC3)cc2)cc1)C(C)(C)C(=O)O,1800,"C–N, C–S and N–Si","C22H25O2Si, N2 (nitrogen), CO (carbon monoxide) and HS"
CC(C)(C(=O)OC(F)(F)C(F)(F)F)S(=O)(=O)C(C)(C)C(=O)OC(F)(F)C(F)(F)F,2500,2 C–S,2 C6H6F5O2 and SO2
CC(C)(N)[PH]1=N[PH2]=N[PH](C(C)(C)N)=N1,3200,C–P,C3H12N4P3 and C3H8N
CONC(=O)C#C[Si]1(C#CC(=O)NOC)O[SiH2]O[SiH2]O1,4000,"C–C, 2 C–H, 2 N–O and Si–H","C5H4NO4Si3, 2 CH2O, CHNO and 3 H"
O=Cc1ccc2c(c1)C1c3ccccc3C2(C=O)c2cc(C=O)ccc21,none up to 4000,none,C23H14O3
N#Cc1ccc([SiH2]S(=O)(=O)[SiH2]c2ccc(C#N)cc2)cc1,4000,"2 C~C, C–Si and 2 S–Si","C7H6NO2SSi, C7H4N and H2Si"
CC(C)(C)C(=O)C#C[SiH](C#CC(=O)C(C)(C)C)C#CC(=O)C(C)(C)C,3200,C–C and C–H,"C17H19O3Si, C4H8 and H"
FC(F)(F)c1ccc(-c2cc(-c3ccc(C(F)(F)F)cc3)c(-c3ccc(C(F)(F)F)cc3)s2)cc1,none up to 4000,none,C25H13F9S
NC(F)(F)C1COC(N=NOOC(F)(F)F)COCCO1,1800,C–N and N–O,"C7H12F2NO3, CF3O2 and N2"
FC(F)(F)C12CC(C34CC(Br)(C3)C4)(C1)C2,3200,"Br–C, 2 C–C and C–H",C11H11F3 and HBr (hydrogen bromide)

* * *

| SMILES | first breaks at (K) | bonds broken | pieces |
| --- | --- | --- | --- |
| O=CNC(=O)C1CC(OOC=O)CC(C(=O)O)C1 | 1800 | C–C, C–H and O–O | C9H12NO5, CO2 (carbon dioxide) and H |
| O=C(OBr)C12CC(c3ccc(N4BNBN(c5ccc(C67CC(C(=O)OBr)(C6)C7)cc5)B4)cc3)(C1)C2 | 2500 | Br–O and 2 C–C | C23H24B3BrN3O2, CO2 (carbon dioxide) and Br |
| O=C(P)PS(=O)(=O)PC(=O)P | 1800 | 2 P–S | 2 CH3OP2 and SO2 (sulfur dioxide) |
| O=[N+]([O-])/N=N/SSc1cc2ccc3c(C4CCCCC4)cc(PC#C/N=N/c4ccccc4)c4ccc(c1C#CBr)c2c43 | 1000 | N–N and N–S | C32H23BrN2PS2, NO2 and N2 |
| C=CSC(F)(F)N=NNNNS[N+](=O)[O-] | 1800 | C–N and N–N | H3N4SO2, C3H3F2S and N2 |
| O=C(N/C=C/C#CO)S(=O)(=O)C(=O)OC(F)(F)F | 3200 | C–F, 2 C–H, C–N, C–O and 2 C–S | C4H2O, CHNO, CF2O, SO2 (sulfur dioxide), CO and HF (hydrogen fluoride) |
| NC=CC(C(=O)NOO[SiH3])C(=O)PC12CC3CC(CC(C3)C1)C2 | 1800 | O–O | C15H22N2O3P and SiH3O |
| N#CSSOC(=O)[Si](C(=O)OSSC#N)(C(=O)OSSC#N)C(=O)OSSC#N | 1800 | C–O and C–Si | C7N4O7S8Si and CO (carbon monoxide) |
| ONC[Si](CNO)(CNO)CNO | 3200 | C–N, N–H, N–O and O–H | C4H15N3O2Si, NO and HO |
| O[PH]1=N[PH2]=N[PH](O)=N1 | 4000 | 2 N–P, O–H and P–H | P2H4N2O, PHNO and H |
| C1C2CC3CC1CC(N=NC1COC(N=NC45CC6CC(CC(C6)C4)C5)COC(N=NC45CC6CC(CC(C6)C4)C5)CO1)(C2)C3 | 2500 | 2 C–N | C26H39N4O3, C10H15 and N2 (nitrogen) |
| N#CN=NC12CC(N=NC#N)(C1)C2 | 2500 | C–C and 2 C–N | C6H6N3, N2 and CN |

* * *

| SMILES | first breaks at (K) | bonds broken | pieces |
| --- | --- | --- | --- |
| SC12CC(P3(PSSC4CCCCC4)=N[PH2]=N[PH2]=N3)(C1)C2 | 2500 | C–S | C5H12N3P4S3 and C6H11 |
| O=C(Br)/C=C/[SiH2]C1C([SiH2]/C=C/C(=O)Br)C([SiH2]/C=C/C(=O)Br)C1[SiH2]/C=C/C(=O)Br | 2500 | Br–C, C–C, C–H and C–Si | C15H19Br3O3Si4, CO (carbon monoxide) and HBr (hydrogen bromide) |
| ONNNc1c(NNNO)c(NNNO)c(NNNO)c(NNNO)c1NNNO | 1800 | 2 N–H, 4 N–N and N–O | C6H12N10O2, 3 H3N2O, H2O, N2 and H |
| C=CC#C[PH]1=N[PH2]=N[PH](B/N=N/Br)=N1 | 1000 | Br–N | C4H8BN5P3 and Br |

* * *

SMILES,first breaks at (K),bonds broken,pieces
CC(C)(C)NC(=O)Nc1ccc2c(c1)C1(P)c3cc(C#C/C=C/C(N)(F)F)ccc3C2(C(=O)NC23CC(S)(C2)C3)c2cc(CNO)ccc21,3200,3 C–C and N–H,C36H37N4O3PS and CHF2N
C(=C\C12CC3CC(CC(C3)C1)C2)/c1ccc(PC2COCCOC(Pc3ccc(/C=C/C45CC6CC(CC(C6)C4)C5)cc3)CO2)cc1,3200,"C–C, 3 C–O and C–P","C20H25P, C18H22P, C2H3O and 2 CH2O"
CO/N=N/NNC(F)(F)[Si]1(NNCC(=O)O)O[SiH](c2ccc(CO)cc2)O[Si](C=CC(=O)O)(C(=O)OC23CC4CC(CC(C4)C2)C3)O1,1800,N–N and N–O,"C24H33F2N4O10Si3, CH3O and N2"
BrOSC1CC12CC2SOBr,1000,Br–O,C5H6BrO2S2 and Br